Computed bond dissociation enthalpy by substituent (isolated molecules, 298.15 K, ±0.5 kcal/mol)

substituent,molecule,product,bond dissociation enthalpy (kcal/mol)
tert-butyl,CC(C)(C)c1c[nH]c2cc(F)ccc12,CC(C)(C)c1c[nH]c2cc(F)c[c]c12 + [H],112.1
isopropyl,CC(C)c1c[nH]c2cc(F)ccc12,CC(C)c1c[nH]c2cc(F)c[c]c12 + [H],112.4
dimethylamino,CN(C)c1c[nH]c2cc(F)ccc12,CN(C)c1c[nH]c2cc(F)c[c]c12 + [H],112.7
cyclopropyl,Fc1ccc2c(C3CC3)c[nH]c2c1,Fc1c[c]c2c(C3CC3)c[nH]c2c1 + [H],113.0
ethyl,CCc1c[nH]c2cc(F)ccc12,CCc1c[nH]c2cc(F)c[c]c12 + [H],113.2
amino,Nc1c[nH]c2cc(F)ccc12,Nc1c[nH]c2cc(F)c[c]c12 + [H],113.3
benzyl,Fc1ccc2c(Cc3ccccc3)c[nH]c2c1,Fc1c[c]c2c(Cc3ccccc3)c[nH]c2c1 + [H],113.3
methyl,Cc1c[nH]c2cc(F)ccc12,Cc1c[nH]c2cc(F)c[c]c12 + [H],113.3
H,Fc1ccc2cc[nH]c2c1,Fc1c[c]c2cc[nH]c2c1 + [H],113.4
acetyl,CC(=O)c1c[nH]c2cc(F)ccc12,CC(=O)c1c[nH]c2cc(F)c[c]c12 + [H],113.9
methylthio,CSc1c[nH]c2cc(F)ccc12,CSc1c[nH]c2cc(F)c[c]c12 + [H],114.1
hydroxymethyl,OCc1c[nH]c2cc(F)ccc12,OCc1c[nH]c2cc(F)c[c]c12 + [H],114.1
fluoro,Fc1ccc2c(F)c[nH]c2c1,Fc1c[c]c2c(F)c[nH]c2c1 + [H],114.4
ethynyl,C#Cc1c[nH]c2cc(F)ccc12,C#Cc1c[nH]c2cc(F)c[c]c12 + [H],114.4
bromo,Fc1ccc2c(Br)c[nH]c2c1,Fc1c[c]c2c(Br)c[nH]c2c1 + [H],114.5
cyano,N#Cc1c[nH]c2cc(F)ccc12,N#Cc1c[nH]c2cc(F)c[c]c12 + [H],114.8
methoxycarbonyl,COC(=O)c1c[nH]c2cc(F)ccc12,COC(=O)c1c[nH]c2cc(F)c[c]c12 + [H],114.8
formyl,O=Cc1c[nH]c2cc(F)ccc12,O=Cc1c[nH]c2cc(F)c[c]c12 + [H],115.0
carboxy,O=C(O)c1c[nH]c2cc(F)ccc12,O=C(O)c1c[nH]c2cc(F)c[c]c12 + [H],115.2
nitro,O=[N+]([O-])c1c[nH]c2cc(F)ccc12,O=[N+]([O-])c1c[nH]c2cc(F)c[c]c12 + [H],115.5

substituent,molecule,product,bond dissociation enthalpy (kcal/mol)
chloro,CC(F)CCl,C[CH]CCl + [F],112.4
nitro,CC(F)C[N+](=O)[O-],C[CH]C[N+](=O)[O-] + [F],112.5
methylsulfonyl,CC(F)CS(C)(=O)=O,C[CH]CS(C)(=O)=O + [F],112.6
tert-butyl,CC(F)CC(C)(C)C,C[CH]CC(C)(C)C + [F],114.0
carboxy,CC(F)CC(=O)O,C[CH]CC(=O)O + [F],114.4
isopropyl,CC(C)CC(C)F,C[CH]CC(C)C + [F],114.9
H,CC(C)F,C[CH]C + [F],115.3
cyclopropyl,CC(F)CC1CC1,C[CH]CC1CC1 + [F],115.4
propargyl,C#CCCC(C)F,C#CCC[CH]C + [F],115.6
ethynyl,C#CCC(C)F,C#CC[CH]C + [F],115.6
hydroxymethyl,CC(F)CCO,C[CH]CCO + [F],115.8
2-hydroxyethyl,CC(F)CCCO,C[CH]CCCO + [F],115.8
benzyl,CC(F)CCc1ccccc1,C[CH]CCc1ccccc1 + [F],115.9
amino,CC(F)CN,C[CH]CN + [F],116.2
acetamido,CC(=O)NCC(C)F,C[CH]CNC(C)=O + [F],116.3

substituent,molecule,product,bond dissociation enthalpy (kcal/mol)
methylthio,CSCCC(Br)Cc1ccccc1,CSC[CH]C(Br)Cc1ccccc1 + [H],93.6
bromo,BrCCC(Br)Cc1ccccc1,BrC[CH]C(Br)Cc1ccccc1 + [H],95.7
isopropenyl,C=C(C)CCC(Br)Cc1ccccc1,C=C(C)C[CH]C(Br)Cc1ccccc1 + [H],95.8
H,CCC(Br)Cc1ccccc1,C[CH]C(Br)Cc1ccccc1 + [H],95.9
methyl,CCCC(Br)Cc1ccccc1,CC[CH]C(Br)Cc1ccccc1 + [H],96.3
methoxy,COCCC(Br)Cc1ccccc1,COC[CH]C(Br)Cc1ccccc1 + [H],98.1
carbamoyl,NC(=O)CCC(Br)Cc1ccccc1,NC(=O)C[CH]C(Br)Cc1ccccc1 + [H],98.2